## Conformers, computed (isolated molecules, atoms numbered as in the SMILES, hydrogens last, ±0.1 kcal/mol)

### O=C(/C=C\c1ccccc1)OCc1ccncc1

conformer: shape | energy above the lowest (kcal/mol)
- 1: O1-C2-C3-C4 128°; C3-C4-C5-C6 -40°; O1-C2-O11-C12 -4°; C2-O11-C12-C13 -90°; O11-C12-C13-C14 -88° | 0.00
- 2: O1-C2-C3-C4 -138°; C3-C4-C5-C6 -137°; O1-C2-O11-C12 6°; C2-O11-C12-C13 173°; O11-C12-C13-C14 158° | 0.40
- 3: O1-C2-C3-C4 -51°; C3-C4-C5-C6 -39°; O1-C2-O11-C12 7°; C2-O11-C12-C13 74°; O11-C12-C13-C14 67° | 1.04
- 4: O1-C2-C3-C4 -37°; C3-C4-C5-C6 142°; O1-C2-O11-C12 4°; C2-O11-C12-C13 83°; O11-C12-C13-C14 -92° | 1.55

### O=C(/C=C/c1ccco1)OCBr

- 1: O1-C2-C3-C4 0°; C3-C4-C5-C6 179°; O1-C2-O10-C11 -2°; C2-O10-C11-Br12 -85° | 0.00
- 2: O1-C2-C3-C4 175°; C3-C4-C5-C6 179°; O1-C2-O10-C11 -5°; C2-O10-C11-Br12 -85° | 0.62
- 3: O1-C2-C3-C4 180°; C3-C4-C5-C6 180°; O1-C2-O10-C11 0°; C2-O10-C11-Br12 180° | 2.43
- 4: O1-C2-C3-C4 0°; C3-C4-C5-C6 0°; O1-C2-O10-C11 0°; C2-O10-C11-Br12 -180° | 3.48

### O=C(/C=C\c1ccco1)OCBr

- 1: O1-C2-C3-C4 1°; C3-C4-C5-C6 0°; O1-C2-O10-C11 0°; C2-O10-C11-Br12 -176° | 0.00
- 2: O1-C2-C3-C4 162°; C3-C4-C5-C6 -16°; O1-C2-O10-C11 -4°; C2-O10-C11-Br12 -88° | 0.68
- 3: O1-C2-C3-C4 -134°; C3-C4-C5-C6 -169°; O1-C2-O10-C11 4°; C2-O10-C11-Br12 86° | 1.36
- 4: O1-C2-C3-C4 -133°; C3-C4-C5-C6 -168°; O1-C2-O10-C11 3°; C2-O10-C11-Br12 -87° | 2.04
- 5: O1-C2-C3-C4 -83°; C3-C4-C5-C6 175°; O1-C2-O10-C11 -1°; C2-O10-C11-Br12 -85° | 2.40